## Calculated conformers (isolated molecules, atoms numbered as in the SMILES, hydrogens last, from a machine-learned potential, ±0.4 kJ/mol)

### CC[C@H]1NCC[C@@]2(NC(=O)c3cnc[nH]3)SCCC[C@@H]12

conformer	shape	relative energy (kJ/mol)
1	C1-C2-C3-N4 68°; C6-C7-N8-C9 -147°; C7-N8-C9-O10 147°; N8-C9-C11-C12 159°; C2 on C3 equatorial; N8 on C7 axial; S16 on C7 equatorial; C19 on C20 axial; C6 on C7 axial; N8 on C7 equatorial; C3 on C20 equatorial	0.00
2	C1-C2-C3-N4 70°; C6-C7-N8-C9 -156°; C7-N8-C9-O10 158°; N8-C9-C11-C12 -16°; C2 on C3 equatorial; N8 on C7 axial; S16 on C7 equatorial; C19 on C20 axial; C6 on C7 axial; N8 on C7 equatorial; C3 on C20 equatorial	0.44
3	C1-C2-C3-N4 179°; C6-C7-N8-C9 -169°; C7-N8-C9-O10 8°; N8-C9-C11-C12 157°; C2 on C3 equatorial; N8 on C7 axial; S16 on C7 equatorial; C19 on C20 axial; C6 on C7 axial; N8 on C7 equatorial; C3 on C20 equatorial	4.48
4	C1-C2-C3-N4 -179°; C6-C7-N8-C9 -70°; C7-N8-C9-O10 -6°; N8-C9-C11-C12 0°	6.85
5	C1-C2-C3-N4 67°; C6-C7-N8-C9 -70°; C7-N8-C9-O10 -5°; N8-C9-C11-C12 0°	7.83

### CN(C)[C@H](NS)C(=O)O

conformer	shape	relative energy (kJ/mol)
1	C1-N2-C4-N5 53°; N2-C4-N5-S6 148°; C4-N5-S6-H18 64°; N2-C4-C7-O8 148°; C4-C7-O9-H19 10°; hydrogen bond O9-H···N2 2.01 Å	0.00
2	C1-N2-C4-N5 73°; N2-C4-N5-S6 161°; C4-N5-S6-H18 -58°; N2-C4-C7-O8 -78°; C4-C7-O9-H19 7°	13.32
3	C1-N2-C4-N5 -68°; N2-C4-N5-S6 173°; C4-N5-S6-H18 64°; N2-C4-C7-O8 -111°; C4-C7-O9-H19 179°	14.33
4	C1-N2-C4-N5 42°; N2-C4-N5-S6 67°; C4-N5-S6-H18 -70°; N2-C4-C7-O8 87°; C4-C7-O9-H19 177°	15.87
5	C1-N2-C4-N5 -159°; N2-C4-N5-S6 171°; C4-N5-S6-H18 107°; N2-C4-C7-O8 93°; C4-C7-O9-H19 176°	16.15

### NCC/C=C\c1ccc(C(F)(F)F)cc1

conformer	shape	relative energy (kJ/mol)
1	H16-N1-C2-C3 -66°; N1-C2-C3-C4 63°; C2-C3-C4-C5 -115°; C4-C5-C6-C7 -140°; C8-C9-C10-F11 -20°	0.00
2	H16-N1-C2-C3 -55°; N1-C2-C3-C4 65°; C2-C3-C4-C5 -122°; C4-C5-C6-C7 -45°; C8-C9-C10-F11 -41°	5.58
3	H16-N1-C2-C3 62°; N1-C2-C3-C4 178°; C2-C3-C4-C5 -108°; C4-C5-C6-C7 -144°; C8-C9-C10-F11 -67°	6.95
4	H16-N1-C2-C3 179°; N1-C2-C3-C4 60°; C2-C3-C4-C5 -141°; C4-C5-C6-C7 -40°; C8-C9-C10-F11 16°	8.08

### CN(C)[C@@H]1CC[C@H](CO)CC1

conformer	shape	relative energy (kJ/mol)
1	C1-N2-C4-C5 -59°; C6-C7-C8-O9 174°; C7-C8-O9-H26 69°; N2 on C4 axial; C8 on C7 equatorial	0.00
2	C1-N2-C4-C5 178°; C6-C7-C8-O9 174°; C7-C8-O9-H26 178°; N2 on C4 axial; C8 on C7 equatorial	0.36
3	C1-N2-C4-C5 -179°; C6-C7-C8-O9 -59°; C7-C8-O9-H26 -60°; N2 on C4 axial; C8 on C7 equatorial	1.90
4	C1-N2-C4-C5 77°; C6-C7-C8-O9 61°; C7-C8-O9-H26 -179°; N2 on C4 axial; C8 on C7 equatorial	20.42
5	C1-N2-C4-C5 50°; C6-C7-C8-O9 -62°; C7-C8-O9-H26 -180°; N2 on C4 axial; C8 on C7 equatorial	21.13